Calculated reaction enthalpies from bond strengths (isolated molecules, 298.15 K, bond dissociation enthalpies in kcal/mol, ±0.7 kcal/mol)

FC(F)(F)c1cnccc1Cc1ccccc1 + Br (hydrogen bromide) -> FC(F)(F)c1cnccc1Br + Cc1ccccc1 (toluene); broken C-C in FC(F)(F)c1cnccc1Cc1ccccc1 91.8, Br-H in Br (hydrogen bromide) 87.2; formed C-Br in FC(F)(F)c1cnccc1Br 79.4, C-H in Cc1ccccc1 (toluene) 89.5; ΔH 179.0 - 168.9 = 10.1 kcal/mol